Computed positions (Å) and forces (eV/Å, ±0.009), distorted molecules. Atoms in the order of the SMILES, hydrogens last

CC(=O)c1ccc(N(C)C)o1:

Energy above the relaxed shape: 2.177 eV

Positions:
C1 3.202 0.406 -1.278
C2 1.915 0.215 -2.201
O3 2.086 0.217 -3.409
C4 0.580 -0.025 -1.632
C5 -0.623 -0.199 -2.118
C6 -1.462 -0.330 -1.060
C7 -0.713 -0.314 0.041
N8 -1.059 -0.298 1.422
C9 -0.203 0.351 2.345
C10 -2.454 -0.489 1.786
O11 0.511 -0.065 -0.196
H12 3.954 0.534 -1.928
H13 3.257 -0.599 -0.697
H14 2.957 1.206 -0.601
H15 -0.792 -0.120 -3.113
H16 -2.561 -0.457 -1.048
H17 0.775 0.259 2.137
H18 -0.460 1.313 2.336
H19 -0.372 -0.141 3.448
H20 -2.843 -1.245 1.158
H21 -2.549 -0.765 2.714
H22 -2.880 0.542 1.619

Forces:
C1 -5.250 -2.958 2.008
C2 1.181 -0.125 0.227
O3 -0.418 0.061 0.038
C4 4.404 0.721 2.059
C5 0.033 0.174 -0.453
C6 -5.013 -1.178 0.413
C7 -2.394 0.814 5.401
N8 0.318 -2.497 -2.395
C9 -2.556 -3.868 3.549
C10 1.560 3.821 -5.134
O11 3.273 0.184 -2.293
H12 2.835 0.642 -1.920
H13 0.272 1.822 -0.775
H14 0.487 0.310 0.363
H15 -0.817 -0.035 -2.713
H16 1.030 0.108 -0.209
H17 3.314 -0.545 -0.922
H18 -0.786 4.245 0.727
H19 0.347 1.333 -2.584
H20 -0.795 -0.449 -0.754
H21 -0.307 -1.367 5.132
H22 -0.720 -1.213 0.236

CC(=O)CC(=O)/N=C\S:

Energy above the relaxed shape: 0.903 eV

Positions:
C1 0.988 -2.247 -0.667
C2 0.503 -1.102 0.027
O3 1.163 -0.364 0.796
C4 -0.917 -0.675 -0.223
C5 -1.193 0.767 0.340
O6 -1.872 0.838 1.264
N7 -0.733 1.759 -0.491
C8 -0.004 2.698 -0.060
S9 0.810 2.900 1.464
H10 2.014 -2.506 -0.309
H11 0.323 -3.132 -0.526
H12 1.067 -2.138 -1.703
H13 -1.117 -0.573 -1.398
H14 -1.602 -1.439 0.045
H15 0.133 3.529 -0.705
H16 0.390 1.683 2.037

Forces:
C1 1.807 -3.234 1.210
C2 -0.351 3.987 1.980
O3 -0.652 -1.899 -1.402
C4 0.320 1.780 -3.556
C5 2.441 -4.144 -4.233
O6 -3.197 1.660 4.760
N7 -0.243 0.545 -0.102
C8 0.040 -0.122 0.605
S9 -0.473 -1.244 0.635
H10 -0.832 0.096 -0.154
H11 0.391 0.650 0.076
H12 -0.118 0.621 -1.673
H13 0.746 -0.348 2.186
H14 -0.821 -0.405 0.877
H15 0.437 0.737 -0.566
H16 0.507 1.319 -0.643

CC#C/N=C/C=C/C(C)C:

Energy above the relaxed shape: 0.530 eV

Positions:
C1 -5.217 2.416 -1.384
C2 -4.142 1.529 -0.949
C3 -3.248 0.798 -0.590
N4 -2.339 -0.099 -0.164
C5 -1.095 0.232 -0.187
C6 -0.075 -0.691 0.259
C7 1.226 -0.372 0.248
C8 2.337 -1.267 0.692
C9 3.087 -0.641 1.867
C10 3.293 -1.540 -0.469
H11 -5.748 1.985 -2.232
H12 -5.937 2.566 -0.581
H13 -4.831 3.388 -1.681
H14 -0.772 1.214 -0.540
H15 -0.414 -1.661 0.606
H16 1.518 0.614 -0.108
H17 1.902 -2.215 1.018
H18 3.515 0.321 1.576
H19 2.424 -0.475 2.714
H20 3.904 -1.287 2.188
H21 3.727 -0.607 -0.833
H22 4.109 -2.187 -0.150
H23 2.674 -2.116 -1.466

Forces:
C1 -0.012 -0.021 0.003
C2 -0.010 0.010 0.000
C3 0.003 0.005 0.000
N4 0.021 -0.004 0.000
C5 -0.009 -0.012 0.004
C6 -0.009 -0.025 0.016
C7 -0.020 0.014 0.008
C8 -0.115 -0.128 -0.148
C9 0.092 0.029 -0.062
C10 -1.677 -1.478 -2.527
H11 0.005 0.006 0.006
H12 0.007 -0.002 -0.004
H13 0.003 0.012 -0.005
H14 0.001 0.008 -0.004
H15 0.006 0.017 -0.009
H16 0.006 0.007 -0.008
H17 0.000 0.009 0.000
H18 -0.009 -0.014 0.012
H19 -0.021 -0.002 0.002
H20 0.000 -0.003 0.007
H21 -0.092 -0.061 -0.159
H22 -0.069 -0.119 -0.130
H23 1.900 1.753 3.001

NC(=O)/C=C\OCCl:

Energy above the relaxed shape: 0.626 eV

Positions:
N1 -0.321 2.031 -0.684
C2 -0.132 1.152 -1.703
O3 -0.265 1.591 -2.884
C4 0.123 -0.294 -1.412
C5 0.245 -0.835 -0.297
O6 0.179 -0.218 0.917
C7 0.241 -1.071 2.057
Cl8 -1.314 -1.980 2.257
H9 -0.333 1.652 0.287
H10 -0.581 2.924 -0.847
H11 0.198 -0.831 -2.341
H12 0.465 -1.910 -0.203
H13 0.984 -1.799 1.952
H14 0.363 -0.432 2.908

Forces:
N1 1.204 -4.591 2.743
C2 -1.172 2.001 -2.536
O3 0.663 -1.633 2.315
C4 -0.679 4.090 -5.693
C5 1.011 -4.266 5.503
O6 0.059 0.014 0.977
C7 -1.811 1.113 -1.181
Cl8 0.462 0.287 0.016
H9 0.029 0.764 -1.407
H10 -0.873 2.987 -0.867
H11 0.105 -0.380 0.134
H12 -0.213 0.453 -0.154
H13 1.159 -0.979 -0.129
H14 0.055 0.137 0.280

C=C[C@H](OC/C=C\Oc1ccccc1)C(F)(F)F:

Energy above the relaxed shape: 0.579 eV

Positions:
C1 0.335 3.035 -0.267
C2 0.441 2.578 -1.495
C3 0.065 1.173 -1.876
O4 1.132 0.603 -2.671
C5 1.447 -0.724 -2.352
C6 2.212 -0.762 -1.154
C7 1.795 -1.256 0.031
O8 0.552 -1.777 0.153
C9 -0.135 -1.503 1.304
C10 0.086 -0.382 2.089
C11 -0.707 -0.151 3.211
C12 -1.682 -1.015 3.606
C13 -1.928 -2.105 2.826
C14 -1.155 -2.383 1.648
C15 -1.231 1.104 -2.578
F16 -1.202 1.906 -3.723
F17 -1.537 -0.103 -2.995
F18 -2.204 1.539 -1.842
H19 -0.011 2.447 0.553
H20 0.616 4.069 -0.020
H21 0.877 3.178 -2.259
H22 -0.037 0.597 -0.955
H23 0.500 -1.321 -2.277
H24 2.015 -1.105 -3.227
H25 3.270 -0.437 -1.168
H26 2.360 -1.268 0.954
H27 0.858 0.340 1.771
H28 -0.478 0.767 3.797
H29 -2.279 -0.806 4.443
H30 -2.731 -2.827 3.027
H31 -1.329 -3.298 1.089

Forces:
C1 0.304 1.343 0.756
C2 0.019 -0.809 -0.471
C3 2.205 -0.318 0.722
O4 -1.217 1.713 -0.283
C5 -1.793 -1.201 -2.074
C6 2.385 -0.777 3.086
C7 0.276 0.708 -0.771
O8 -0.554 -0.335 -0.021
C9 -0.577 -0.503 0.128
C10 0.574 0.723 -0.413
C11 1.714 1.906 0.309
C12 -0.241 -0.056 -0.344
C13 0.094 -2.141 -2.239
C14 -0.670 0.237 1.538
C15 0.154 1.139 -2.852
F16 0.008 -0.773 1.184
F17 -0.063 -0.888 -0.176
F18 -1.072 0.517 0.967
H19 -0.340 -0.405 0.309
H20 -0.086 -0.597 -0.206
H21 0.034 0.329 -0.579
H22 -0.148 -0.101 0.060
H23 0.892 0.310 -0.012
H24 -0.319 0.196 0.554
H25 -0.803 -0.067 -0.103
H26 0.283 0.086 -0.165
H27 -0.516 -0.411 0.376
H28 -0.337 -0.817 -0.445
H29 -0.609 0.191 1.005
H30 0.393 0.494 0.206
H31 0.010 0.306 -0.040

C=CCc1cc[nH]n1:

Energy above the relaxed shape: 3.249 eV

Positions:
C1 -1.343 -2.393 1.117
C2 -1.524 -1.131 0.791
C3 -0.402 0.046 1.127
C4 0.267 0.582 0.007
C5 0.971 0.045 -0.981
C6 1.527 1.052 -1.650
N7 1.097 2.214 -1.205
N8 0.111 1.921 -0.100
H9 -0.540 -2.624 1.898
H10 -2.108 -2.978 0.749
H11 -2.155 -0.631 0.013
H12 0.327 -0.490 1.992
H13 -1.102 0.951 1.684
H14 1.186 -1.034 -1.158
H15 2.175 0.948 -2.661
H16 1.222 3.302 -1.647

Forces:
C1 1.382 1.290 1.791
C2 3.033 4.316 -1.266
C3 -3.797 -2.661 5.949
C4 -2.199 3.702 1.024
C5 2.136 -4.673 -1.282
C6 2.932 0.557 -5.524
N7 -2.279 4.111 0.982
N8 3.035 0.785 -1.913
H9 -1.410 -0.184 -1.441
H10 -0.992 -2.237 -0.245
H11 -0.193 -1.356 0.820
H12 -1.687 1.733 -2.303
H13 2.343 -2.432 -1.443
H14 -0.232 1.175 0.272
H15 -1.463 0.476 2.739
H16 -0.608 -4.603 1.839